## Reaction thermochemistry, computed (gas phase, 298.15 K, from a machine-learned potential, ±0.8 kcal/mol)

reaction,reaction enthalpy (kcal/mol)
CC(C)(C)c1cc2cccc(C(F)(F)F)c2[nH]1 + methane (C) → isobutane (CC(C)C) + Cc1cc2cccc(C(F)(F)F)c2[nH]1,4.4
CC(C)(C)c1cc2cccc(C(F)(F)F)c2[nH]1 + chlorine (ClCl) → CC(C)(C)c1cc2cc(Cl)cc(C(F)(F)F)c2[nH]1 + hydrogen chloride (Cl),-29.2
CC(C)(C)c1cc2cccc(C=O)c2[nH]1 + water (O) → CC(C)(C)c1cc2cccc(C(O)O)c2[nH]1,0.4
CC(C)(C)c1cc2cccc(C=O)c2[nH]1 + hydrogen ([H][H]) → CC(C)(C)c1cc2cccc(CO)c2[nH]1,-10.9
CC(C)(C)c1cc2cccc(CO)c2[nH]1 + chlorine (ClCl) → CC(C)(C)c1cc2cc(Cl)cc(CO)c2[nH]1 + hydrogen chloride (Cl),-28.4
CC(C)(C)c1cc2cccc(CO)c2[nH]1 → CC(C)(C)c1cc2cccc(C=O)c2[nH]1 + hydrogen ([H][H]),10.9
CC(C)(C)c1cc2cccc(Cl)c2[nH]1 + chlorine (ClCl) → CC(C)(C)c1cc2ccc(Cl)c(Cl)c2[nH]1 + hydrogen chloride (Cl),-27.6
CC(C)(C)c1cc2cccc(Cl)c2[nH]1 + chlorine (ClCl) → CC(C)(C)c1cc2cc(Cl)cc(Cl)c2[nH]1 + hydrogen chloride (Cl),-28.8